## Tautomeric equilibria (calculated, isolated molecules, 298.15 K, ±0.5 kcal/mol)

tautomer A,tautomer B,ΔH (A to B) (kcal/mol),ΔG (A to B) (kcal/mol),B at equilibrium (%)
C=Cc1cc(OC(F)(F)F)[nH]n1,C=Cc1cc(OC(F)(F)F)n[nH]1,-2.1,-2.1,97
CC=C1C=C(OC(F)(F)F)N=N1,C=Cc1cc(OC(F)(F)F)n[nH]1,-18.8,-18.7,>99